# Conformers of C=C(C#CC)CO/C=C\[C@H]1CO1, computed (isolated molecules, atoms numbered as in the SMILES, hydrogens last, ±0.004 eV)

conformer,shape,ΔE (eV)
1,C1-C2-C6-O7 -2°; C2-C6-O7-C8 -79°; C6-O7-C8-C9 163°; C8-C9-C10-C11 154°,0.000
2,C1-C2-C6-O7 -131°; C2-C6-O7-C8 -101°; C6-O7-C8-C9 145°; C8-C9-C10-C11 156°,0.021
3,C1-C2-C6-O7 -1°; C2-C6-O7-C8 175°; C6-O7-C8-C9 162°; C8-C9-C10-C11 148°,0.039
4,C1-C2-C6-O7 -1°; C2-C6-O7-C8 176°; C6-O7-C8-C9 167°; C8-C9-C10-C11 147°,0.040
5,C1-C2-C6-O7 0°; C2-C6-O7-C8 179°; C6-O7-C8-C9 172°; C8-C9-C10-C11 150°,0.041